Calculated vibrations (isolated molecules, harmonic):

COC(=O)n1cnnc1OC[C@@H](C)[C@@H](Br)C(=O)Oc1cc[nH]c1, C13H15BrN4O5:

Harmonic vibrations (cm^-1): 13, 15, 25, 32, 42, 52, 69, 84, 97, 102, 117, 140, 150, 158, 160, 190, 194, 221, 253, 286, 304, 331, 340, 347, 365, 395, 406, 445, 466, 499, 625, 627, 631, 649, 651, 691, 702, 713, 767, 784, 788, 792, 798, 844, 850, 852, 892, 897, 934, 947, 951, 977, 1002, 1010, 1036, 1057, 1073, 1088, 1132, 1148, 1166, 1170, 1177, 1189, 1198, 1226, 1229, 1238, 1280, 1287, 1289, 1304, 1318, 1360, 1392, 1395, 1415, 1420, 1443, 1467, 1484, 1486, 1499, 1502, 1508, 1515, 1521, 1531, 1561, 1605, 1626, 1799, 1817, 3037, 3049, 3074, 3077, 3118, 3124, 3132, 3142, 3161, 3192, 3266, 3284, 3292, 3325, 3698
Zero-point energy: 757 kJ/mol
Entropy at 298.15 K (vibrations below 60 cm^-1 counted as 60): 676.1 J/(mol K)
Rotational constants (GHz): 0.432, 0.083, 0.073

COC(=O)n1cnnc1OC[C@@H](C)[C@H](Br)C(=O)Oc1cc[nH]c1, C13H15BrN4O5:

Harmonic vibrations (cm^-1): 23, 33, 45, 63, 67, 79, 83, 93, 105, 119, 135, 138, 160, 167, 181, 203, 211, 231, 255, 302, 319, 342, 352, 355, 366, 406, 412, 456, 463, 524, 587, 628, 644, 648, 655, 669, 708, 712, 721, 774, 783, 787, 802, 839, 849, 858, 887, 896, 924, 943, 958, 967, 1002, 1013, 1032, 1063, 1077, 1087, 1110, 1140, 1166, 1174, 1178, 1186, 1215, 1226, 1236, 1275, 1279, 1292, 1297, 1310, 1324, 1342, 1391, 1395, 1408, 1422, 1441, 1461, 1482, 1484, 1489, 1495, 1503, 1504, 1512, 1531, 1559, 1607, 1621, 1796, 1818, 3037, 3069, 3072, 3093, 3112, 3122, 3135, 3149, 3158, 3193, 3259, 3282, 3292, 3316, 3698
Zero-point energy: 759 kJ/mol
Entropy at 298.15 K (vibrations below 60 cm^-1 counted as 60): 657.3 J/(mol K)
Rotational constants (GHz): 0.341, 0.176, 0.151

COC(=O)n1ncc(N(C(C)=O)C(N)=O)c1NN, C8H12N6O4:

Harmonic vibrations (cm^-1): 37, 40, 54, 67, 87, 103, 113, 131, 152, 170, 175, 192, 217, 234, 292, 327, 348, 364, 390, 404, 409, 422, 435, 465, 513, 585, 603, 630, 650, 675, 682, 700, 734, 785, 786, 816, 865, 899, 939, 949, 962, 1004, 1064, 1065, 1082, 1145, 1184, 1188, 1201, 1229, 1232, 1282, 1322, 1329, 1355, 1376, 1410, 1422, 1445, 1472, 1488, 1491, 1500, 1502, 1509, 1573, 1594, 1662, 1705, 1742, 1784, 1790, 3057, 3072, 3131, 3158, 3174, 3193, 3242, 3457, 3525, 3566, 3586, 3717
Zero-point energy: 607 kJ/mol
Entropy at 298.15 K (vibrations below 60 cm^-1 counted as 60): 569.2 J/(mol K)
Rotational constants (GHz): 0.898, 0.248, 0.240